Calculated conformers (isolated molecules, atoms numbered as in the SMILES, hydrogens last, machine-learned potential, ±0.4 kJ/mol):

C/N=C(/CCO)CS(C)(=O)=O

conformer: shape | energy above the lowest (kJ/mol)
1: N2-C3-C4-C5 9°; C3-C4-C5-O6 -64°; C4-C5-O6-H19 63°; N2-C3-C7-S8 -94°; C3-C7-S8-C9 -177°; hydrogen bond O6-H···N2 2.10 Å | 0.0
2: N2-C3-C4-C5 -11°; C3-C4-C5-O6 65°; C4-C5-O6-H19 -63°; N2-C3-C7-S8 104°; C3-C7-S8-C9 -62°; hydrogen bond O6-H···N2 2.10 Å | 1.9
3: N2-C3-C4-C5 -5°; C3-C4-C5-O6 63°; C4-C5-O6-H19 -66°; N2-C3-C7-S8 -107°; C3-C7-S8-C9 56°; hydrogen bond O6-H···N2 2.11 Å | 3.4
4: N2-C3-C4-C5 7°; C3-C4-C5-O6 -64°; C4-C5-O6-H19 63°; N2-C3-C7-S8 94°; C3-C7-S8-C9 178°; hydrogen bond O6-H···N2 2.12 Å | 3.9
5: N2-C3-C4-C5 -132°; C3-C4-C5-O6 -67°; C4-C5-O6-H19 -38°; N2-C3-C7-S8 -106°; C3-C7-S8-C9 -179°; hydrogen bond O6-H···O11 2.12 Å | 5.5

C/N=C(\CCO)CS(C)(=O)=O

1: N2-C3-C4-C5 107°; C3-C4-C5-O6 -59°; C4-C5-O6-H19 89°; N2-C3-C7-S8 -69°; C3-C7-S8-C9 74°; hydrogen bond O6-H···O11 1.97 Å | 0.0
2: N2-C3-C4-C5 -143°; C3-C4-C5-O6 -65°; C4-C5-O6-H19 -35°; N2-C3-C7-S8 -102°; C3-C7-S8-C9 66°; hydrogen bond O6-H···O11 2.07 Å | 11.0
3: N2-C3-C4-C5 -166°; C3-C4-C5-O6 62°; C4-C5-O6-H19 178°; N2-C3-C7-S8 -95°; C3-C7-S8-C9 72° | 11.5
4: N2-C3-C4-C5 -111°; C3-C4-C5-O6 -59°; C4-C5-O6-H19 -47°; N2-C3-C7-S8 -128°; C3-C7-S8-C9 169°; hydrogen bond O6-H···O11 2.01 Å | 14.1

CC(C)[C@H]1CCS[C@H]2NCCC[C@]21NC(=O)Nc1cc(NO)ns1

1: C1-C2-C4-C5 -35°; C12-C13-N14-C15 -174°; C13-N14-C15-O16 -12°; N14-C15-N17-C18 176°; C15-N17-C18-C19 -177°; C2 on C4 equatorial; N9 on C8 equatorial; C12 on C13 axial; N14 on C13 equatorial; S7 on C8 axial; N14 on C13 axial; C4 on C13 equatorial | 0.0
2: C1-C2-C4-C5 -45°; C12-C13-N14-C15 36°; C13-N14-C15-O16 18°; N14-C15-N17-C18 -176°; C15-N17-C18-C19 178°; C2 on C4 equatorial; N9 on C8 equatorial; C12 on C13 axial; N14 on C13 equatorial; S7 on C8 axial; N14 on C13 axial; C4 on C13 equatorial; hydrogen bond N14-H···N9 2.19 Å; hydrogen bond O22-H···N23 1.96 Å | 7.4
3: C1-C2-C4-C5 -36°; C12-C13-N14-C15 -165°; C13-N14-C15-O16 -120°; N14-C15-N17-C18 -176°; C15-N17-C18-C19 0°; C2 on C4 equatorial; N9 on C8 equatorial; C12 on C13 axial; N14 on C13 equatorial; S7 on C8 axial; N14 on C13 axial; C4 on C13 equatorial; hydrogen bond N17-H···N9 1.95 Å | 17.7
4: C1-C2-C4-C5 79°; C12-C13-N14-C15 56°; C13-N14-C15-O16 13°; N14-C15-N17-C18 -176°; C15-N17-C18-C19 178°; hydrogen bond N14-H···N9 2.09 Å; hydrogen bond O22-H···N23 1.96 Å | 28.6
5: C1-C2-C4-C5 65°; C12-C13-N14-C15 167°; C13-N14-C15-O16 -156°; N14-C15-N17-C18 -180°; C15-N17-C18-C19 179° | 30.5

CC(C)[C@H]1CCS[C@@H]2NCCC[C@]21NC(=O)Nc1cc(NO)ns1

1: C1-C2-C4-C5 -61°; C12-C13-N14-C15 54°; C13-N14-C15-O16 8°; N14-C15-N17-C18 -178°; C15-N17-C18-C19 178°; C2 on C4 axial; N9 on C8 equatorial; C12 on C13 equatorial; N14 on C13 axial; S7 on C8 equatorial; N14 on C13 axial; C4 on C13 equatorial | 0.0
2: C1-C2-C4-C5 23°; C12-C13-N14-C15 60°; C13-N14-C15-O16 7°; N14-C15-N17-C18 -9°; C15-N17-C18-C19 -21°; C2 on C4 axial; N9 on C8 equatorial; C12 on C13 equatorial; N14 on C13 axial; S7 on C8 equatorial; N14 on C13 axial; C4 on C13 equatorial | 15.2
3: C1-C2-C4-C5 67°; C12-C13-N14-C15 64°; C13-N14-C15-O16 -9°; N14-C15-N17-C18 178°; C15-N17-C18-C19 -179°; hydrogen bond O22-H···N23 1.96 Å | 16.3
4: C1-C2-C4-C5 144°; C12-C13-N14-C15 55°; C13-N14-C15-O16 4°; N14-C15-N17-C18 12°; C15-N17-C18-C19 24°; C2 on C4 axial; N9 on C8 equatorial; C12 on C13 equatorial; N14 on C13 axial; S7 on C8 equatorial; N14 on C13 axial; C4 on C13 equatorial | 24.3
5: C1-C2-C4-C5 142°; C12-C13-N14-C15 -83°; C13-N14-C15-O16 172°; N14-C15-N17-C18 -178°; C15-N17-C18-C19 -1°; C2 on C4 axial; N9 on C8 equatorial; C12 on C13 equatorial; N14 on C13 axial; S7 on C8 equatorial; N14 on C13 axial; C4 on C13 equatorial; hydrogen bond N17-H···N9 1.77 Å | 46.5

OOC/C=C/c1ccncc1

1: H12-O1-O2-C3 -94°; O1-O2-C3-C4 72°; O2-C3-C4-C5 -114°; C4-C5-C6-C7 -169° | 0.0
2: H12-O1-O2-C3 117°; O1-O2-C3-C4 66°; O2-C3-C4-C5 -127°; C4-C5-C6-C7 170° | 2.3
3: H12-O1-O2-C3 -118°; O1-O2-C3-C4 -172°; O2-C3-C4-C5 -121°; C4-C5-C6-C7 10° | 3.2
4: H12-O1-O2-C3 121°; O1-O2-C3-C4 -70°; O2-C3-C4-C5 -114°; C4-C5-C6-C7 -170° | 3.6
5: H12-O1-O2-C3 120°; O1-O2-C3-C4 -176°; O2-C3-C4-C5 -119°; C4-C5-C6-C7 10° | 4.1

OOC/C=C\c1ccncc1

1: H12-O1-O2-C3 117°; O1-O2-C3-C4 180°; O2-C3-C4-C5 -93°; C4-C5-C6-C7 -145° | 0.0
2: H12-O1-O2-C3 103°; O1-O2-C3-C4 -71°; O2-C3-C4-C5 121°; C4-C5-C6-C7 138° | 0.4
3: H12-O1-O2-C3 107°; O1-O2-C3-C4 -66°; O2-C3-C4-C5 -89°; C4-C5-C6-C7 -144° | 1.3
4: H12-O1-O2-C3 -117°; O1-O2-C3-C4 -172°; O2-C3-C4-C5 -98°; C4-C5-C6-C7 -142° | 1.8